Distorted molecules, calculated positions (Å) and forces (kcal/mol/Å, ±0.2). Atoms in the order of the SMILES, hydrogens last

# CC(=O)Cc1ccc([S@](C)=O)[nH]1

Energy above the relaxed shape: 4.0 kcal/mol

23
positions, forces
C -1.825 -0.172 -3.364 0.0 -0.3 -0.7
C -1.144 0.279 -2.103 0.3 -0.5 -0.2
O -1.720 0.920 -1.253 -0.3 0.4 0.5
C 0.328 -0.073 -1.978 0.5 -0.5 -0.1
C 0.830 -0.249 -0.585 -0.1 0.5 0.5
C 1.757 -1.148 -0.098 1.8 -1.8 -0.2
C 1.970 -0.846 1.272 39.3 -29.8 39.2
C 1.149 0.217 1.569 0.3 0.5 1.7
S 0.849 1.098 3.061 0.5 -0.1 0.6
C -0.572 0.140 3.612 -0.2 0.0 0.5
O 0.301 2.415 2.649 -0.2 0.2 -0.1
N 0.470 0.575 0.441 0.6 -0.9 -0.3
H -2.813 0.271 -3.436 0.1 -0.1 0.0
H -1.225 0.098 -4.234 -0.3 -0.2 0.5
H -1.908 -1.261 -3.356 0.1 0.7 0.0
H 0.861 0.744 -2.479 0.0 0.0 -0.2
H 0.547 -0.973 -2.552 -0.2 0.4 0.2
H 2.246 -1.915 -0.674 -0.4 0.3 0.4
H 2.704 -1.391 2.024 -41.5 30.9 -42.0
H -1.342 0.202 2.846 -0.2 0.0 -0.1
H -0.917 0.594 4.540 0.2 -0.3 -0.6
H -0.264 -0.890 3.778 0.0 0.2 0.1
H -0.213 1.314 0.388 -0.3 0.3 0.1

# CC(=O)/N=C/[C@H]1CO1

Energy above the relaxed shape: 7.7 kcal/mol

15
positions, forces
C -2.915 0.391 -0.576 55.9 29.9 -21.2
C -1.795 0.069 0.394 -2.2 28.8 -34.3
O -1.968 -0.459 1.444 2.1 -15.6 26.2
N -0.501 0.583 -0.026 -89.3 51.0 2.4
C 0.431 -0.188 0.099 84.2 -59.7 -2.6
C 1.831 0.218 -0.215 -14.4 -1.4 -11.6
C 2.925 -0.373 0.552 14.1 13.8 -34.5
O 2.616 -0.810 -0.841 4.2 11.3 33.9
H -3.793 -0.069 -0.295 -41.5 -18.9 15.9
H -2.610 0.053 -1.571 -1.8 -0.1 1.2
H -3.015 1.492 -0.666 -0.6 -14.5 5.0
H 0.324 -1.241 0.372 -1.4 -1.5 5.5
H 1.903 1.198 -0.696 4.1 -4.7 9.0
H 2.701 -1.130 1.292 4.4 3.7 1.1
H 3.843 0.259 0.614 -17.9 -21.9 4.0

# BrC[C@H](Br)c1cccs1

Energy above the relaxed shape: 38.6 kcal/mol

15
positions, forces
Br -0.576 -0.116 -3.052 -1.9 8.7 10.1
C -0.900 1.303 -1.714 5.4 12.1 -7.1
C -1.250 0.699 -0.371 126.5 69.2 16.4
Br -1.692 2.223 0.795 -9.4 9.3 0.1
C -0.116 0.022 0.319 20.5 -47.8 13.6
C -0.139 -1.249 0.937 143.4 92.2 -16.8
C 1.212 -1.688 1.397 -80.9 268.1 -133.2
C 2.135 -0.665 1.153 -27.7 -41.8 6.5
S 1.513 0.689 0.328 -20.2 -7.8 4.3
H -1.787 1.847 -2.042 9.3 0.9 -7.1
H 0.020 1.970 -1.709 -29.3 -22.1 3.1
H -2.047 0.137 -0.361 -98.1 -68.3 -5.7
H -0.944 -1.794 0.935 -99.9 -69.2 5.0
H 1.389 -2.472 1.811 49.0 -210.2 111.3
H 3.159 -0.748 1.432 13.2 6.8 -0.5

# C=C[C@H](N/C=C/[SiH3])[N+](=O)[O-]

Energy above the relaxed shape: 14.3 kcal/mol

20
positions, forces
C 1.098 -2.659 -1.747 -2.2 3.3 1.2
C 1.623 -1.898 -0.791 -8.1 5.1 30.2
C 0.862 -0.810 0.010 36.5 46.3 -232.2
N -0.256 -0.348 -0.795 3.1 -8.1 42.9
C -1.104 0.591 -0.215 -1.4 -0.9 -5.5
C -1.080 1.032 1.053 -1.0 0.5 0.6
Si -2.349 2.225 1.659 0.7 -0.5 0.3
N 1.928 0.364 0.049 -9.6 -5.5 21.3
O 2.669 0.278 1.015 8.5 2.8 1.7
O 1.955 1.230 -0.802 -4.0 -11.3 0.8
H 1.675 -3.459 -2.186 1.4 2.4 -2.0
H 0.086 -2.518 -2.096 -1.1 -1.4 1.1
H 2.627 -2.071 -0.427 0.8 -0.9 -1.5
H 0.659 -1.033 0.919 -31.9 -30.1 135.9
H -0.138 -0.252 -1.791 8.9 -3.5 4.7
H -1.860 0.945 -0.906 -0.1 1.0 0.3
H -0.302 0.687 1.726 -0.1 0.3 0.3
H -3.151 1.651 2.760 -0.1 0.2 -0.1
H -1.725 3.465 2.162 -0.2 0.0 0.0
H -3.245 2.549 0.529 -0.1 0.1 0.0

# OC/C=C\CO

Energy above the relaxed shape: 55.1 kcal/mol

14
positions, forces
O -0.787 -0.663 -1.598 0.7 0.4 1.4
C -0.892 -1.235 -0.287 -22.2 -23.9 -6.1
C -0.846 -0.207 0.812 -115.9 -135.6 -44.4
C 0.137 0.519 0.750 55.5 225.5 183.5
C 1.348 0.985 0.216 38.5 -15.5 -52.9
O 1.728 -0.005 -0.705 33.4 -8.3 -28.5
H -1.455 0.023 -1.670 -0.8 0.2 -0.6
H -1.818 -1.806 -0.214 -0.5 -3.1 -3.0
H -0.060 -1.930 -0.214 -0.2 0.3 -0.3
H -1.677 -0.219 1.506 8.8 8.6 1.7
H -0.054 1.420 1.820 14.4 -45.9 -60.0
H 1.254 1.967 -0.267 -5.2 -0.5 4.3
H 2.172 1.074 0.926 -8.2 -3.1 5.4
H 0.994 -0.131 -1.321 1.9 0.7 -0.5

# O=P(O)(O)O[P@](=O)(O)OCCl

Energy above the relaxed shape: 11.9 kcal/mol

16
positions, forces
O -1.695 0.750 2.030 -79.9 35.5 2.0
P -0.387 0.227 1.989 102.3 -58.5 11.6
O -0.015 -0.847 3.105 32.4 35.9 -37.3
O 0.850 1.185 2.040 -12.9 -18.6 40.9
O -0.120 -0.607 0.636 -12.0 25.5 -28.3
P -0.411 0.305 -0.716 -78.6 -125.7 1.2
O 0.357 1.473 -0.731 57.0 87.3 0.2
O -1.998 0.400 -0.776 30.3 -0.7 -0.5
O -0.168 -0.727 -1.912 -17.6 9.8 26.0
C 1.045 -0.736 -2.571 36.4 43.0 30.3
Cl 2.312 -1.682 -1.701 -8.6 5.5 -2.4
H -0.780 -1.131 3.541 -39.2 -16.2 24.8
H 0.968 1.637 1.226 5.8 19.0 -33.0
H -2.325 0.638 0.107 -2.8 1.2 2.6
H 1.436 0.312 -2.663 -5.7 -25.6 -0.9
H 0.917 -1.209 -3.483 -6.7 -17.5 -37.2